# Conformers of COC(CCO)(CC(C)=O)OC, computed (gas phase, atoms numbered as in the SMILES, hydrogens last, from a machine-learned potential, ±0.4 kJ/mol)

conformer: shape | relative energy (kJ/mol)
1: C1-O2-C3-C4 164°; O2-C3-C4-C5 74°; C3-C4-C5-O6 92°; C4-C5-O6-H20 -88°; O2-C3-C7-C8 -46°; hydrogen bond O6-H···O10 1.86 Å | 0.00
2: C1-O2-C3-C4 -59°; O2-C3-C4-C5 -54°; C3-C4-C5-O6 178°; C4-C5-O6-H20 -179°; O2-C3-C7-C8 -176° | 1.01
3: C1-O2-C3-C4 -179°; O2-C3-C4-C5 -64°; C3-C4-C5-O6 180°; C4-C5-O6-H20 -176°; O2-C3-C7-C8 -93° | 2.84
4: C1-O2-C3-C4 -56°; O2-C3-C4-C5 95°; C3-C4-C5-O6 -172°; C4-C5-O6-H20 -174°; O2-C3-C7-C8 71° | 6.01
5: C1-O2-C3-C4 -57°; O2-C3-C4-C5 93°; C3-C4-C5-O6 177°; C4-C5-O6-H20 58°; O2-C3-C7-C8 65° | 6.69